**Computed bond strengths (gas phase, 298.15 K, ±0.5 kcal/mol)**

O=C(O)COP(=O)(O)O:

bond: radicals formed, bond dissociation enthalpy (kcal/mol)
C-O: O=[C]COP(=O)(O)O + [OH], 111.6
C-C: O=[C]O + [CH2]OP(=O)(O)O, 93.8
C-O: [CH2]C(=O)O + [O]P(=O)(O)O, 89.7
O-P: [O]CC(=O)O + O=[P](O)O, 116.8
O-P: O=C(O)CO[P](=O)O + [OH], 125.8
O-H: [O]C(=O)COP(=O)(O)O + [H], 114.1
C-H: O=C(O)[CH]OP(=O)(O)O + [H], 92.4
O-H: [O]P(=O)(O)OCC(=O)O + [H], 117.5

CC=Cc1ccncc1:

C-C: [CH3] + [CH]=Cc1ccncc1, 102.1
C-C: [CH]=CC + [c]1ccncc1, 116.4
C-H: [CH2]C=Cc1ccncc1 + [H], 83.3
C-H: C[C]=Cc1ccncc1 + [H], 107.8
C-H: CC=[C]c1ccncc1 + [H], 104.8
C-H: CC=Cc1[c]cncc1 + [H], 112.5
C-H: CC=Cc1c[c]ncc1 + [H], 107.3

CC(=O)Oc1ccc(C(F)(F)F)cc1:

C-C: [CH3] + O=[C]Oc1ccc(C(F)(F)F)cc1, 93.7
C-O: C[C]=O + [O]c1ccc(C(F)(F)F)cc1, 78.0
C-O: CC([O])=O + FC(F)(F)c1cc[c]cc1, 100.1
C-C: CC(=O)Oc1cc[c]cc1 + F[C](F)F, 111.0
C-F: CC(=O)Oc1ccc([C](F)F)cc1 + [F], 119.6
C-H: [CH2]C(=O)Oc1ccc(C(F)(F)F)cc1 + [H], 98.6
C-H: CC(=O)Oc1[c]cc(C(F)(F)F)cc1 + [H], 114.0
C-H: CC(=O)Oc1c[c]c(C(F)(F)F)cc1 + [H], 114.3

COCCC(=O)C(O)CCl:

C-O: [CH3] + [O]CCC(=O)C(O)CCl, 85.6
C-O: C[O] + [CH2]CC(=O)C(O)CCl, 86.7
C-C: [CH2]OC + [CH2]C(=O)C(O)CCl, 81.9
C-C: [CH2]COC + O=[C]C(O)CCl, 88.2
C-C: COCC[C]=O + O[CH]CCl, 80.4
C-O: COCCC(=O)[CH]CCl + [OH], 90.1
C-C: COCCC(=O)[CH]O + [CH2]Cl, 70.2
C-Cl: [CH2]C(O)C(=O)CCOC + [Cl], 85.0
C-H: [CH2]OCCC(=O)C(O)CCl + [H], 97.6
C-H: CO[CH]CC(=O)C(O)CCl + [H], 95.4
C-H: COC[CH]C(=O)C(O)CCl + [H], 94.2
C-H: COCCC(=O)[C](O)CCl + [H], 79.5
O-H: COCCC(=O)C([O])CCl + [H], 107.8
C-H: COCCC(=O)C(O)[CH]Cl + [H], 99.3

CC(=O)c1cc(C)cc(C(C)c2cnnnc2)c1:

C-C: [CH3] + Cc1cc([C]=O)cc(C(C)c2cnnnc2)c1, 85.3
C-C: C[C]=O + Cc1c[c]cc(C(C)c2cnnnc2)c1, 97.9
C-C: CC(=O)c1c[c]cc(C(C)c2cnnnc2)c1 + [CH3], 103.9
C-C: CC(=O)c1c[c]cc(C)c1 + C[CH]c1cnnnc1, 89.1
C-C: CC(=O)c1cc(C)cc([CH]c2cnnnc2)c1 + [CH3], 71.9
C-C: C[CH]c1cc(C)cc(C(C)=O)c1 + [c]1cnnnc1, 89.0
C-H: [CH2]C(=O)c1cc(C)cc(C(C)c2cnnnc2)c1 + [H], 96.6
C-H: CC(=O)c1[c]c(C)cc(C(C)c2cnnnc2)c1 + [H], 112.1
C-H: [CH2]c1cc(C(C)=O)cc(C(C)c2cnnnc2)c1 + [H], 90.2
C-H: CC(=O)c1cc(C)[c]c(C(C)c2cnnnc2)c1 + [H], 112.7
C-H: C[C](c1cnnnc1)c1cc(C)cc(C(C)=O)c1 + [H], 82.5
C-H: [CH2]C(c1cnnnc1)c1cc(C)cc(C(C)=O)c1 + [H], 102.3
C-H: CC(=O)c1cc(C)cc(C(C)c2[c]nnnc2)c1 + [H], 106.2
C-H: CC(=O)c1[c]c(C(C)c2cnnnc2)cc(C)c1 + [H], 111.9

O=C1OC(C2CC2)CC1O:

C-C: O=C1O[CH]CC1O + [CH]1CC1, 99.7
C-O: O=C1[CH]CC(C2CC2)O1 + [OH], 90.2
C-H: O=C1O[C](C2CC2)CC1O + [H], 95.4
C-H: O=C1OC([C]2CC2)CC1O + [H], 107.9
C-H: O=C1OC(C2[CH]C2)CC1O + [H], 109.1
C-H: O=C1OC(C2CC2)[CH]C1O + [H], 101.9
C-H: O=C1OC(C2CC2)C[C]1O + [H], 85.2
O-H: [O]C1CC(C2CC2)OC1=O + [H], 108.2

COCC(C)(CSC)c1cnn[nH]1:

C-O: [CH3] + CSCC(C)(C[O])c1cnn[nH]1, 82.8
C-O: C[O] + [CH2]C(C)(CSC)c1cnn[nH]1, 88.2
C-C: [CH2]OC + CSC[C](C)c1cnn[nH]1, 74.5
C-C: COC[C](CSC)c1cnn[nH]1 + [CH3], 76.8
C-C: COC[C](C)c1cnn[nH]1 + [CH2]SC, 70.1
C-S: [CH2]C(C)(COC)c1cnn[nH]1 + C[S], 74.1
C-S: COCC(C)(C[S])c1cnn[nH]1 + [CH3], 72.9
C-C: COC[C](C)CSC + [c]1cnn[nH]1, 111.4
C-H: [CH2]OCC(C)(CSC)c1cnn[nH]1 + [H], 97.1
C-H: CO[CH]C(C)(CSC)c1cnn[nH]1 + [H], 96.0
C-H: [CH2]C(COC)(CSC)c1cnn[nH]1 + [H], 102.9
C-H: COCC(C)([CH]SC)c1cnn[nH]1 + [H], 93.8
C-H: [CH2]SCC(C)(COC)c1cnn[nH]1 + [H], 93.1
C-H: COCC(C)(CSC)c1[c]nn[nH]1 + [H], 119.1
N-H: COCC(C)(CSC)C1=CN=N[N]1 + [H], 106.2

OCCC1CSCS1:

C-O: [OH] + [CH2]CC1CSCS1, 94.9
C-C: [CH2]O + [CH2]C1CSCS1, 86.3
C-C: [CH2]CO + [CH]1CSCS1, 82.5
O-H: [O]CCC1CSCS1 + [H], 105.2
C-H: O[CH]CC1CSCS1 + [H], 94.1
C-H: OC[CH]C1CSCS1 + [H], 97.9
C-H: OCC[C]1CSCS1 + [H], 89.3
C-H: OCCC1[CH]SCS1 + [H], 91.7
C-H: OCCC1CS[CH]S1 + [H], 86.4